Electron affinities of radicals, calculated (isolated molecules, 298.15 K, machine-learned potential, ±0.5 kcal/mol):

{"radical": "COC(CCC[O])OC", "anion": "COC(CCC[O-])OC", "electron_affinity_kcal_per_mol": 47.1}
{"radical": "N[C](C(=O)O)C(=O)O", "anion": "N[C-](C(=O)O)C(=O)O", "electron_affinity_kcal_per_mol": 54.8}
{"radical": "Cc1nonc1C[O]", "anion": "Cc1nonc1C[O-]", "electron_affinity_kcal_per_mol": 61.5}
{"radical": "C=C(C)C([O])(O)COC", "anion": "C=C(C)C([O-])(O)COC", "electron_affinity_kcal_per_mol": 61.8}
{"radical": "[C]#CC[N+](=O)[O-]", "anion": "[C-]#CC[N+](=O)[O-]", "electron_affinity_kcal_per_mol": 84.4}
{"radical": "NC(C([O])=O)C(=O)O", "anion": "NC(C(=O)[O-])C(=O)O", "electron_affinity_kcal_per_mol": 107.6}